## Calculated geometry (gas phase, Å, at the energy minimum)

### NC[C@@]1(Cl)C[C@H](NO)[C@H](B(O)O)CN1, C6H15BClN3O3

29
C6H15BClN3O3
N 2.684 2.583 -0.248
C 1.967 1.839 -1.267
C 1.138 0.712 -0.670
Cl 2.445 -0.431 0.155
C 0.188 1.178 0.421
C -0.839 0.137 0.867
N -0.340 -0.864 1.815
O 0.069 -0.166 3.006
C -1.452 -0.613 -0.324
B -2.418 -1.739 0.228
O -3.524 -1.328 0.908
O -2.257 -3.082 0.028
C -0.364 -1.100 -1.270
N 0.475 0.016 -1.691
H 3.100 3.411 -0.648
H 3.429 2.018 0.136
H 1.260 2.511 -1.754
H 2.607 1.402 -2.045
H 0.756 1.549 1.269
H -0.351 2.027 -0.008
H -1.642 0.652 1.393
H 0.543 -1.225 1.466
H -0.497 -0.556 3.675
H -2.058 0.114 -0.874
H -4.038 -2.072 1.229
H -1.438 -3.312 -0.411
H 0.249 -1.879 -0.793
H -0.808 -1.532 -2.167
H 1.115 -0.249 -2.427

Rotational constants (GHz): 1.023, 0.392, 0.357

### NC[C@@]1(Cl)CC[C@@H]1S(N)(=O)=O, C5H11ClN2O2S

22
C5H11ClN2O2S
N 1.443 -1.910 0.950
C 0.054 -1.576 1.213
C -0.502 -0.668 0.129
Cl -0.569 -1.612 -1.394
C -1.805 0.022 0.552
C -0.960 1.244 0.985
C 0.224 0.698 0.142
S 0.347 1.606 -1.372
N 1.452 0.753 -2.225
O -0.926 1.566 -2.019
O 0.964 2.855 -1.054
H 1.831 -2.441 1.717
H 1.509 -2.484 0.120
H 0.007 -1.031 2.158
H -0.619 -2.437 1.294
H -2.388 -0.497 1.310
H -2.423 0.259 -0.308
H -0.717 1.255 2.044
H -1.337 2.219 0.689
H 1.222 0.681 0.574
H 2.161 1.364 -2.604
H 1.033 0.133 -2.902

Rotational constants (GHz): 1.270, 0.697, 0.649

### NC[C@@]1(Cl)CCCSCC1, C7H14ClNS

24
C7H14ClNS
N 1.251 2.244 -1.719
C 0.342 2.043 -0.603
C 0.256 0.578 -0.166
Cl 1.921 0.139 0.429
C -0.755 0.486 0.983
C -0.605 -0.607 2.038
C -0.412 -2.037 1.536
S -1.294 -2.461 0.019
C -0.105 -1.804 -1.175
C -0.092 -0.298 -1.367
H 1.182 3.193 -2.059
H 2.205 2.103 -1.414
H 0.594 2.633 0.285
H -0.661 2.338 -0.920
H -1.735 0.391 0.512
H -0.750 1.442 1.513
H 0.233 -0.365 2.693
H -1.507 -0.565 2.652
H -0.754 -2.743 2.292
H 0.642 -2.243 1.353
H 0.884 -2.168 -0.895
H -0.367 -2.272 -2.123
H 0.607 -0.054 -2.166
H -1.083 0.027 -1.698

Rotational constants (GHz): 1.594, 0.711, 0.644

### NCC1(Cl)CCNCC1, C6H13ClN2

22
C6H13ClN2
N 2.784 0.127 -1.252
C 2.062 0.154 0.003
C 0.543 0.343 -0.053
Cl 0.238 1.941 -0.869
C -0.151 -0.746 -0.861
C -1.666 -0.662 -0.765
N -2.059 -0.707 0.639
C -1.551 0.453 1.364
C -0.032 0.413 1.356
H 2.484 -0.646 -1.829
H 2.605 0.976 -1.772
H 2.242 -0.790 0.525
H 2.476 0.949 0.625
H 0.170 -1.706 -0.447
H 0.166 -0.697 -1.903
H -2.110 -1.514 -1.279
H -2.008 0.252 -1.268
H -3.066 -0.741 0.711
H -1.889 1.402 0.926
H -1.912 0.409 2.391
H 0.293 -0.490 1.882
H 0.382 1.278 1.875

Rotational constants (GHz): 2.136, 1.034, 0.972